A relaxed molecule: calculated positions (Å); atoms in no particular order

22
C6H13O2P
H -1.501 -1.926 0.233
H 2.350 -0.492 2.825
C 2.493 -0.155 -0.063
C 0.016 -0.726 1.142
H -2.122 -1.748 -1.947
H -3.310 1.982 -1.121
O -2.759 0.067 -1.445
H -1.406 -0.410 -2.920
H -2.151 1.773 -2.453
H -0.131 -1.190 2.109
H 3.342 0.523 -0.153
H 2.088 -0.336 -1.057
C -2.424 1.448 -1.446
C 1.999 0.519 2.614
P 1.194 0.642 0.966
C -0.741 -1.157 0.134
H -1.597 1.653 -0.766
C -1.734 -0.728 -1.928
H 1.293 0.820 3.386
H 2.846 1.203 2.650
O -0.570 -0.662 -1.129
H 2.827 -1.100 0.366

SMILES: COCO/C=C\P(C)C